Enthalpies of isomers of C13H16O2 (calculated, isolated molecules, 298.15 K, machine-learned potential, ±1 kJ/mol)

isomer: enthalpy above the lowest of these (kJ/mol)
- C#CC[C@@H](O)[C@@H](O)Cc1ccc(C)cc1: 0
- C#CC[C@@H](O)[C@H](O)Cc1ccc(C)cc1: 3